## Reaction enthalpies from bond strengths, calculated (gas phase, 298.15 K, bond dissociation enthalpies in kcal/mol, machine-learned potential, ±0.5 kcal/mol)

CNC(=O)CNC(C)=O + [H][H] -> CC=O + CNC(=O)CN; broken C-N in CNC(=O)CNC(C)=O 95.9, H-H in [H][H] 104.1; formed C-H in CC=O 89.1, N-H in CNC(=O)CN 99.5; ΔH 200.0 - 188.6 = 11.4 kcal/mol

O=C(C=CCO)C1CC1 + C -> CO + CC=CC(=O)C1CC1; broken O-C in O=C(C=CCO)C1CC1 76.0, C-H in C 104.7; formed O-C in CO 91.8, C-H in CC=CC(=O)C1CC1 84.5; ΔH 180.7 - 176.3 = 4.4 kcal/mol